**Calculated tautomeric equilibria (gas phase, 298.15 K, ±0.009 to 0.02 eV)**

| tautomer A | tautomer B | ΔH (A to B) (eV) | ΔG (A to B) (eV) |
| --- | --- | --- | --- |
| CC(=S)Cc1ccccc1 | C=C(S)Cc1ccccc1 | 0.094 | 0.098 |
| CC(=S)Cc1ccccc1 | CC(S)=Cc1ccccc1 | -0.023 | -0.016 |
| CC(=S)OC(F)(F)F | C=C(S)OC(F)(F)F | 0.433 | 0.431 |
| CC(=S)Oc1ccccc1 | C=C(S)Oc1ccccc1 | 0.558 | 0.564 |
| CC(=S)S | C=C(S)S | 0.352 | 0.386 |
| CC(=S)[Si](C)(C)C | C=C(S)[Si](C)(C)C | -0.024 | -0.051 |
| CC(=S)c1ccc(C(F)(F)F)cc1 | C=C(S)c1ccc(C(F)(F)F)cc1 | 0.122 | 0.112 |
| CC(=S)c1ccc(C)cc1 | C=C1C=CC(C(C)=S)C=C1 | 1.353 | 1.358 |
| CC(=S)c1ccc(C)cc1 | C=C(S)c1ccc(C)cc1 | 0.165 | 0.154 |
| CC(=S)c1ccc(C)cc1 | C=c1ccc(=C(C)S)cc1 | 0.909 | 0.898 |
| CC(=S)c1ccc(N)cc1 | CC(S)=C1C=CC(=N)C=C1 | 0.873 | 0.834 |
| CC(=S)c1ccc(N)cc1 | C=C(S)c1ccc(N)cc1 | 0.217 | 0.207 |
| CC(=S)c1ccc(N)cc1 | CC(=S)C1C=CC(=N)C=C1 | 1.318 | 1.294 |
| CC(=S)c1ccc(N)cc1 | C=C(S)C1C=CC(=N)C=C1 | 1.391 | 1.366 |